**Conformers, computed (isolated molecules, atoms numbered as in the SMILES, hydrogens last, ±0.1 kcal/mol)**

NC(=O)[C@@H](O)CBr

conformer  shape                                                                                                  energy above the lowest (kcal/mol)
1          H8-N1-C2-O3 180°; N1-C2-C4-O5 1°; C2-C4-O5-H11 174°; C2-C4-C6-Br7 177°                                 0.00
2          H8-N1-C2-O3 -176°; N1-C2-C4-O5 8°; C2-C4-O5-H11 86°; C2-C4-C6-Br7 -72°                                 0.15
3          H8-N1-C2-O3 -7°; N1-C2-C4-O5 174°; C2-C4-O5-H11 4°; C2-C4-C6-Br7 79°; hydrogen bond O5-H···O3 1.92 Å   0.27
4          H8-N1-C2-O3 12°; N1-C2-C4-O5 -8°; C2-C4-O5-H11 -77°; C2-C4-C6-Br7 -64°                                 2.90
5          H8-N1-C2-O3 6°; N1-C2-C4-O5 166°; C2-C4-O5-H11 14°; C2-C4-C6-Br7 175°; hydrogen bond O5-H···O3 2.00 Å  3.24

CC(=O)OC/C=C\B(O)O

conformer  shape                                                                                         energy above the lowest (kcal/mol)
1          C1-C2-O4-C5 178°; C2-O4-C5-C6 80°; O4-C5-C6-C7 132°; C6-C7-B8-O9 7°; C7-B8-O9-H18 180°        0.00
2          C1-C2-O4-C5 179°; C2-O4-C5-C6 82°; O4-C5-C6-C7 131°; C6-C7-B8-O9 -175°; C7-B8-O9-H18 -179°    2.68
3          C1-C2-O4-C5 -179°; C2-O4-C5-C6 -180°; O4-C5-C6-C7 -166°; C6-C7-B8-O9 176°; C7-B8-O9-H18 179°  2.81
4          C1-C2-O4-C5 -178°; C2-O4-C5-C6 -174°; O4-C5-C6-C7 -144°; C6-C7-B8-O9 -7°; C7-B8-O9-H18 179°   2.81

CS(=O)(=O)CNC[N+](=O)[O-]

conformer  shape                                                                   energy above the lowest (kcal/mol)
1          C1-S2-C5-N6 -61°; S2-C5-N6-C7 -86°; C5-N6-C7-N8 -69°; N6-C7-N8-O9 -12°  0.00
2          C1-S2-C5-N6 65°; S2-C5-N6-C7 -166°; C5-N6-C7-N8 -65°; N6-C7-N8-O9 164°  0.68
3          C1-S2-C5-N6 176°; S2-C5-N6-C7 78°; C5-N6-C7-N8 90°; N6-C7-N8-O9 -29°    2.95
4          C1-S2-C5-N6 -178°; S2-C5-N6-C7 71°; C5-N6-C7-N8 -92°; N6-C7-N8-O9 -23°  3.73
5          C1-S2-C5-N6 102°; S2-C5-N6-C7 -61°; C5-N6-C7-N8 -79°; N6-C7-N8-O9 72°   4.85

O=C(F)CCC(=O)C(F)(F)F

conformer  shape                                                                  energy above the lowest (kcal/mol)
1          O1-C2-C4-C5 6°; C2-C4-C5-C6 70°; C4-C5-C6-O7 8°; C5-C6-C8-F9 63°       0.00
2          O1-C2-C4-C5 0°; C2-C4-C5-C6 180°; C4-C5-C6-O7 1°; C5-C6-C8-F9 -58°     0.61
3          O1-C2-C4-C5 3°; C2-C4-C5-C6 -177°; C4-C5-C6-O7 10°; C5-C6-C8-F9 -168°  0.69

Cc1ccc(CC(=N)CCl)cc1

conformer  shape                                                    energy above the lowest (kcal/mol)
1          C4-C5-C6-C7 115°; C5-C6-C7-N8 116°; C6-C7-C9-Cl10 180°   0.00
2          C4-C5-C6-C7 85°; C5-C6-C7-N8 1°; C6-C7-C9-Cl10 60°       0.20
3          C4-C5-C6-C7 108°; C5-C6-C7-N8 122°; C6-C7-C9-Cl10 -59°   0.51
4          C4-C5-C6-C7 -107°; C5-C6-C7-N8 -117°; C6-C7-C9-Cl10 60°  0.95

O=C[C@@H](CC(F)F)Oc1ccccc1

conformer  shape                                                                                      energy above the lowest (kcal/mol)
1          O1-C2-C3-C4 78°; C2-C3-C4-C5 -177°; C3-C4-C5-F6 180°; C2-C3-O8-C9 71°; C3-O8-C9-C10 0°     0.00
2          O1-C2-C3-C4 76°; C2-C3-C4-C5 68°; C3-C4-C5-F6 -178°; C2-C3-O8-C9 70°; C3-O8-C9-C10 179°    0.49
3          O1-C2-C3-C4 27°; C2-C3-C4-C5 -79°; C3-C4-C5-F6 -177°; C2-C3-O8-C9 160°; C3-O8-C9-C10 178°  0.66
4          O1-C2-C3-C4 76°; C2-C3-C4-C5 -72°; C3-C4-C5-F6 -180°; C2-C3-O8-C9 70°; C3-O8-C9-C10 1°     1.03